# Bonds broken and formed, computed (gas phase, 298.15 K, bond dissociation enthalpies in kJ/mol, from a machine-learned potential, ±2 kJ/mol)

N#Cc1cnc(C=O)nc1 + chlorine (ClCl) -> N#Cc1cnc(C=O)nc1Cl + hydrogen chloride (Cl)
Broken: C-H in N#Cc1cnc(C=O)nc1 452.9, Cl-Cl in chlorine (ClCl) 242.0
Formed: C-Cl in N#Cc1cnc(C=O)nc1Cl 383.6, H-Cl in hydrogen chloride (Cl) 431.1
ΔH = 694.9 - 814.7 = -119.8 kJ/mol

C=CCC=CC(=O)CC=C + chlorine (ClCl) -> C=CCC(=O)C=CC(Cl)C=C + hydrogen chloride (Cl)
Broken: C-H in C=CCC=CC(=O)CC=C 308.9, Cl-Cl in chlorine (ClCl) 242.0
Formed: C-Cl in C=CCC(=O)C=CC(Cl)C=C 239.3, H-Cl in hydrogen chloride (Cl) 431.1
ΔH = 550.9 - 670.4 = -119.5 kJ/mol